Bond dissociation enthalpies, computed (gas phase, 298.15 K, some bonds left out, from a machine-learned potential, ±0.5 kcal/mol)

**C=C(C)C(O)(C#N)CO**

| bond | radicals formed | bond dissociation enthalpy (kcal/mol) |
| --- | --- | --- |
| C-C | C=[C]C(O)(C#N)CO + [CH3] | 102.4 |
| C-C | C=[C]C + N#C[C](O)CO | 87.6 |
| C-O | C=C(C)[C](C#N)CO + [OH] | 77.8 |
| C-C | C=C(C)[C](O)CO + [C]#N | 100.2 |
| C-C | C=C(C)[C](O)C#N + [CH2]O | 66.5 |
| C-O | [CH2]C(O)(C#N)C(=C)C + [OH] | 98.1 |
| C-H | [CH]=C(C)C(O)(C#N)CO + [H] | 112.1 |
| C-H | [CH2]C(=C)C(O)(C#N)CO + [H] | 88.5 |
| O-H | C=C(C)C([O])(C#N)CO + [H] | 110.3 |
| C-H | C=C(C)C(O)(C#N)[CH]O + [H] | 97.4 |
| O-H | C=C(C)C(O)(C#N)C[O] + [H] | 107.4 |

**OOCC=CB(O)O**

| bond | radicals formed | bond dissociation enthalpy (kcal/mol) |
| --- | --- | --- |
| O-O | [OH] + [O]CC=CB(O)O | 45.7 |
| C-O | [O]O + [CH2]C=CB(O)O | 54.6 |
| C-B | [CH]=CCOO + O[B]O | 117.6 |
| B-O | O[B]C=CCOO + [OH] | 149.4 |
| O-H | [O]OCC=CB(O)O + [H] | 85.8 |
| C-H | OOC[C]=CB(O)O + [H] | 106.8 |
| C-H | OOCC=[C]B(O)O + [H] | 105.0 |
| O-H | [O]B(O)C=CCOO + [H] | 116.1 |

**COCC(O)C(O)C=O**

| bond | radicals formed | bond dissociation enthalpy (kcal/mol) |
| --- | --- | --- |
| C-O | [CH3] + [O]CC(O)C(O)C=O | 84.3 |
| C-O | C[O] + [CH2]C(O)C(O)C=O | 86.8 |
| C-C | [CH2]OC + O=CC(O)[CH]O | 83.9 |
| C-O | COC[CH]C(O)C=O + [OH] | 97.5 |
| C-C | COC[CH]O + O=C[CH]O | 68.4 |
| C-O | COCC(O)[CH]C=O + [OH] | 89.4 |
| C-C | COCC(O)[CH]O + [CH]=O | 80.4 |
| C-H | [CH2]OCC(O)C(O)C=O + [H] | 97.1 |
| C-H | CO[CH]C(O)C(O)C=O + [H] | 96.9 |
| C-H | COC[C](O)C(O)C=O + [H] | 95.5 |
| O-H | COCC([O])C(O)C=O + [H] | 107.9 |
| C-H | COCC(O)[C](O)C=O + [H] | 81.1 |
| O-H | COCC(O)C([O])C=O + [H] | 110.4 |
| C-H | COCC(O)C(O)[C]=O + [H] | 92.5 |

**CS(=O)(=O)OCBr**

| bond | radicals formed | bond dissociation enthalpy (kcal/mol) |
| --- | --- | --- |
| C-S | [CH3] + O=[S](=O)OCBr | 76.4 |
| O-S | C[S](=O)=O + [O]CBr | 74.6 |
| C-O | CS([O])(=O)=O + [CH2]Br | 82.1 |
| C-Br | [CH2]OS(C)(=O)=O + [Br] | 65.9 |
| C-H | [CH2]S(=O)(=O)OCBr + [H] | 105.6 |
| C-H | CS(=O)(=O)O[CH]Br + [H] | 96.8 |